# Reaction thermochemistry (calculated, isolated molecules, 298.15 K, ±0.03 eV)

reaction	type	ΔH (eV)	Gibbs energy of reaction (eV)
COC1CCN(C(C)(C)C)C1 + chlorine (ClCl) → COC1CCN(C(C)(C)C)C1Cl + hydrogen chloride (Cl)	chlorination of a saturated carbon	-1.558	-1.541
COC1CCN(C(C)C)C1 + chlorine (ClCl) → COC1(Cl)CCN(C(C)C)C1 + hydrogen chloride (Cl)	chlorination of a saturated carbon	-1.477	-1.432
COC1CCN(C(F)(F)F)C1 + chlorine (ClCl) → FC(F)(F)N1CCC(OCCl)C1 + hydrogen chloride (Cl)	chlorination of a saturated carbon	-1.392	-1.354
COC1CCN(C)C1 + chlorine (ClCl) → COC1CC(Cl)N(C)C1 + hydrogen chloride (Cl)	chlorination of a saturated carbon	-1.597	-1.576
COC1CCN(CO)C1 + chlorine (ClCl) → COC1CCN(C(O)Cl)C1 + hydrogen chloride (Cl)	chlorination of a saturated carbon	-1.627	-1.601
COC1CCN(Cc2ccccc2)C1 + chlorine (ClCl) → COC1(Cl)CCN(Cc2ccccc2)C1 + hydrogen chloride (Cl)	chlorination of a saturated carbon	-1.463	-1.421
COC1CCN(NC(C)=O)C1 + methane (C) → ethane (CC) + COC1CCN(NC=O)C1	exchange of groups with methane	0.373	0.350
COC1CCN(O)C1 + chlorine (ClCl) → COC1CC(Cl)N(O)C1 + hydrogen chloride (Cl)	chlorination of a saturated carbon	-1.439	-1.403